Heats of reaction, computed (gas phase, 298.15 K, from a machine-learned potential, ±0.04 eV)

reaction: ΔH (eV) | Gibbs energy of reaction (eV) | log10 K
- COOC1CCCCC1 + chlorine (ClCl) -> COOC1CCCC(Cl)C1 + hydrogen chloride (Cl): -1.388 | -1.366 | 23.1
- COOC1CCCCC1 + hydrogen ([H][H]) -> methanol (CO) + cyclohexanol (OC1CCCCC1): -2.918 | -3.068 | 51.9
- COOC1CCCCC1 + chlorine (ClCl) -> COOC1CCCCC1Cl + hydrogen chloride (Cl): -1.357 | -1.319 | 22.3
- COP(=O)(OC)C1CCCC(C(F)(F)F)C1 + chlorine (ClCl) -> COP(=O)(OC)C1CC(C(F)(F)F)CCC1Cl + hydrogen chloride (Cl): -1.290 | -1.229 | 20.8
- COP(=O)(OC)C1CCCC(C(F)(F)F)C1 + chlorine (ClCl) -> COP(=O)(OC)C1CCCC(Cl)(C(F)(F)F)C1 + hydrogen chloride (Cl): -1.226 | -1.168 | 19.7
- COP(=O)(OC)C1CCCC(C(F)(F)F)C1 + water (O) -> methanol (CO) + COP(=O)(O)C1CCCC(C(F)(F)F)C1: 0.106 | 0.072 | -1.2
- COP(=O)(OC)C1CCCC(C(F)(F)F)C1 + methane (C) -> COP(=O)(OC)C1CCCC(C)C1 + fluoroform (FC(F)F): 0.406 | 0.326 | -5.5
- COP(=O)(OC)C1CCCC(SC)C1 + hydrogen peroxide (OO) -> COP(=O)(OC)C1CCCC(S(C)=O)C1 + water (O): -2.219 | -2.128 | 36.0
- COP(=O)(OC)C1CCCC(SC)C1 + chlorine (ClCl) -> COP(=O)(OC)C1CC(SC)CCC1Cl + hydrogen chloride (Cl): -1.295 | -1.244 | 21.0
- COP(=O)(OC)C1CCCC(SC)C1 + chlorine (ClCl) -> COP(=O)(OC)C1CCCC(Cl)(SC)C1 + hydrogen chloride (Cl): -1.375 | -1.327 | 22.4
- COP(=O)(OC)C1CCCC(SC)C1 + water (O) -> methanol (CO) + COP(=O)(O)C1CCCC(SC)C1: 0.103 | 0.068 | -1.1